Heart of single atoms of Cl, Na and O, Na7Cl7O5, calculated

Start (Å):
Na (0.88, 3.63, -0.11); Cl (2.61, 4.73, 0.02); O (4.42, 4.58, -0.01); Cl (5.87, 3.37, -0.08); Na (6.51, 1.52, -0.01); Na (5.90, -0.27, -0.01); O (4.50, -1.90, -0.01); Na (3.06, -3.20, -0.07); Cl (1.66, -4.49, -0.11); Cl (0.51, -5.92, 0.02); Na (-1.69, -4.66, -0.02); O (-3.18, -3.17, 0.05); Cl (-4.64, -1.85, -0.10); Cl (-5.86, -0.35, -0.03); Na (-6.31, 1.46, 0.19); Cl (-5.88, 3.28, -0.10); O (-4.51, 4.60, -0.09); Na (-2.69, 4.76, -0.01); O (-0.80, 3.70, -0.02)

Relaxed: Na7Cl7O5
Energy released: 643 kcal/mol, ±2%

Relaxed positions (Å):
Na (1.40, 0.23, -1.52); Cl (1.46, 2.88, -0.09); O (2.87, 2.24, -0.43); Cl (6.28, 1.61, -0.06); Na (4.74, 3.36, -0.89); Na (4.11, 0.38, 0.50); O (2.58, -1.09, -0.13); Na (1.01, -2.65, 0.23); Cl (-0.88, -1.03, -1.02); Cl (-0.55, -4.62, 0.53); Na (-2.32, -3.19, -0.52); O (-4.55, -2.44, -0.74); Cl (-4.57, -0.87, -0.54); Cl (-4.25, 1.96, -0.24); Na (-3.48, 3.00, 1.93); Cl (-0.94, 3.99, 1.86); O (-1.39, 2.36, 1.88); Na (-1.61, 1.49, -0.20); O (0.43, 2.24, -1.07)

Heated to 2200 K, 1.5 ps at each temperature: Na7Cl6O4 and ClO

Tree of single atoms of C and O, C5O7

Start (Å):
O -0.01 0.05 0.08
C -0.05 1.23 -0.07
C -0.01 2.65 -0.06
O 0.07 3.89 0.02
C -0.10 5.17 0.01
O 0.05 6.58 0.02
O -2.70 2.79 -0.05
C -1.41 2.27 0.03
O 1.31 2.38 0.04
C 2.69 2.70 0.06
O -1.84 5.07 0.01
O 1.83 5.11 0.00

Relaxed: C4O6 and CO (carbon monoxide)
Energy released: 2008 kJ/mol, ±2%

Relaxed positions (Å):
O (-0.56, 0.18, -0.02); C (-0.20, 1.30, -0.01); C (-0.81, 2.58, -0.04); O (0.05, 3.68, -0.01); C (-0.56, 4.85, -0.01); O (0.33, 5.92, 0.03); O (-3.27, 2.41, -0.12); C (-2.15, 2.64, -0.08); O (3.22, 2.41, 0.15); C (3.91, 3.30, 0.16); O (-1.73, 5.06, -0.03); O (1.61, 5.57, 0.07)

Heated to 2200 K, 1.5 ps at each temperature: C3O2, CO2, O2 and CO (carbon monoxide)